Calculated deprotonation enthalpies (isolated molecules, 298.15 K, ±0.5 kcal/mol):

**COc1ccc(C=CCC=O)cc1**

ion formed: atom; deprotonation enthalpy (kcal/mol)
- COc1ccc(C=C[CH-]C=O)cc1: C; 343.6

**CP(C)(=O)C=CCCO**

- CP(C)(=O)C=CCC[O-]: O; 369.3

**CP(C)C=CCS(C)(=O)=O**

- CP(C)C=C[CH-]S(C)(=O)=O: C; 345.9
- [CH2-]S(=O)(=O)CC=CP(C)C: C; 363.0

**CP(C)CC=CCCO**

- CP(C)CC=CCC[O-]: O; 370.4